Conformers, calculated (gas phase, atoms numbered as in the SMILES, hydrogens last, from a machine-learned potential, ±0.4 kJ/mol)

NC[C@H]1C[C@@H]2CC[C@]12OC(F)(F)F

conformer: shape, energy above the lowest (kJ/mol)
- 1: H14-N1-C2-C3 73°; N1-C2-C3-C4 -176°; C7-C8-O9-C10 93°; C8-O9-C10-F11 69°, 0.00
- 2: H14-N1-C2-C3 60°; N1-C2-C3-C4 -175°; C7-C8-O9-C10 95°; C8-O9-C10-F11 67°, 1.47
- 3: H14-N1-C2-C3 -80°; N1-C2-C3-C4 -47°; C7-C8-O9-C10 45°; C8-O9-C10-F11 -84°, 3.88
- 4: H14-N1-C2-C3 59°; N1-C2-C3-C4 68°; C7-C8-O9-C10 94°; C8-O9-C10-F11 -53°, 6.26
- 5: H14-N1-C2-C3 68°; N1-C2-C3-C4 68°; C7-C8-O9-C10 -62°; C8-O9-C10-F11 -36°, 6.70

NC[C@H]1C[C@@H]2CC[C@@]2(N(NCCO)C(N)=O)CO1

- 1: H19-N1-C2-C3 49°; N1-C2-C3-C4 -180°; C7-C8-N9-N10 -107°; C8-N9-N10-C11 -109°; N9-N10-C11-C12 -142°; C2 on C3 axial; C6 on C5 equatorial; C7 on C8 equatorial; N9 on C8 axial; hydrogen bond N10-H···O13 2.29 Å; hydrogen bond O13-H···O16 1.98 Å, 0.00
- 2: H19-N1-C2-C3 -75°; N1-C2-C3-C4 167°; C7-C8-N9-N10 -89°; C8-N9-N10-C11 -126°; N9-N10-C11-C12 -141°; hydrogen bond N10-H···O13 2.27 Å; hydrogen bond O13-H···O16 1.95 Å, 8.84
- 3: H19-N1-C2-C3 65°; N1-C2-C3-C4 -68°; C7-C8-N9-N10 -85°; C8-N9-N10-C11 -112°; N9-N10-C11-C12 177°, 11.02
- 4: H19-N1-C2-C3 -165°; N1-C2-C3-C4 61°; C7-C8-N9-N10 -81°; C8-N9-N10-C11 -106°; N9-N10-C11-C12 -75°; hydrogen bond N15-H···O13 2.07 Å, 18.50
- 5: H19-N1-C2-C3 -170°; N1-C2-C3-C4 59°; C7-C8-N9-N10 -81°; C8-N9-N10-C11 -127°; N9-N10-C11-C12 -174°, 19.81